Computed bonds broken and formed (isolated molecules, 298.15 K, bond dissociation enthalpies in kJ/mol, ±3 kJ/mol):

Brc1cccc(CSc2cncnc2)c1 + CCl (chloromethane) → C (methane) + ClC(Sc1cncnc1)c1cccc(Br)c1
Broken: H-C in Brc1cccc(CSc2cncnc2)c1 357.6, C-Cl in CCl (chloromethane) 349.7
Formed: H-C in C (methane) 438.0, C-Cl in ClC(Sc1cncnc1)c1cccc(Br)c1 281.2
ΔH = 707.3 - 719.2 = -11.9 kJ/mol